Bonds broken and formed, calculated (isolated molecules, 298.15 K, bond dissociation enthalpies in kJ/mol, machine-learned potential, ±3 kJ/mol)

COC(=O)c1ccc2ccc(CO)nc2c1 + chlorine (ClCl) → hydrogen chloride (Cl) + COC(=O)c1ccc2ccc(CO)nc2c1Cl; broken H-C in COC(=O)c1ccc2ccc(CO)nc2c1 484.9, Cl-Cl in chlorine (ClCl) 242.0; formed H-Cl in hydrogen chloride (Cl) 431.1, C-Cl in COC(=O)c1ccc2ccc(CO)nc2c1Cl 388.7; ΔH 726.9 - 819.8 = -92.9 kJ/mol